# Conformers, computed (isolated molecules, atoms numbered as in the SMILES, hydrogens last, from a machine-learned potential, ±0.1 kcal/mol)

## CC[C@@H](c1cc(C)n[nH]1)[C@@H](O)CC(=O)[C@@H]1C[C@@H]2CCCN[C@H]2C1

conformer,shape,energy above the lowest (kcal/mol)
1,C1-C2-C3-C4 74°; C2-C3-C4-C5 5°; C2-C3-C10-O11 167°; C3-C10-O11-H36 -179°; C3-C10-C12-C13 179°; C16 on C17 equatorial; C23 on C22 equatorial; hydrogen bond N9-H···O11 2.22 Å; hydrogen bond O11-H···O14 1.99 Å,0.00
2,C1-C2-C3-C4 71°; C2-C3-C4-C5 17°; C2-C3-C10-O11 171°; C3-C10-O11-H36 100°; C3-C10-C12-C13 -72°; C16 on C17 equatorial; C23 on C22 equatorial; hydrogen bond O11-H···O14 1.87 Å,1.27
3,C1-C2-C3-C4 58°; C2-C3-C4-C5 -122°; C2-C3-C10-O11 57°; C3-C10-O11-H36 -178°; C3-C10-C12-C13 177°; C16 on C17 equatorial; C23 on C22 equatorial; hydrogen bond O11-H···O14 2.02 Å,1.54
4,C1-C2-C3-C4 61°; C2-C3-C4-C5 69°; C2-C3-C10-O11 -53°; C3-C10-O11-H36 -175°; C3-C10-C12-C13 176°; C16 on C17 equatorial; C23 on C22 equatorial; hydrogen bond O11-H···O14 2.04 Å,3.80
5,C1-C2-C3-C4 59°; C2-C3-C4-C5 -108°; C2-C3-C10-O11 -57°; C3-C10-O11-H36 -164°; C3-C10-C12-C13 66°; C16 on C17 equatorial; C23 on C22 equatorial; hydrogen bond N9-H···O11 2.28 Å,4.36

## CC[C@@H](c1cc(C)n[nH]1)[C@@H](O)CC(=O)[C@@H]1C[C@H]2CCCN[C@@H]2C1

conformer,shape,energy above the lowest (kcal/mol)
1,C1-C2-C3-C4 71°; C2-C3-C4-C5 19°; C2-C3-C10-O11 169°; C3-C10-O11-H36 100°; C3-C10-C12-C13 -73°; C16 on C17 equatorial; C23 on C22 equatorial; hydrogen bond O11-H···O14 1.85 Å,0.00
2,C1-C2-C3-C4 60°; C2-C3-C4-C5 -101°; C2-C3-C10-O11 -55°; C3-C10-O11-H36 -178°; C3-C10-C12-C13 177°; C16 on C17 equatorial; C23 on C22 equatorial; hydrogen bond N9-H···O11 2.19 Å; hydrogen bond O11-H···O14 1.98 Å,0.45
3,C1-C2-C3-C4 64°; C2-C3-C4-C5 -110°; C2-C3-C10-O11 65°; C3-C10-O11-H36 73°; C3-C10-C12-C13 -64°; C16 on C17 equatorial; C23 on C22 equatorial; hydrogen bond O11-H···O14 2.03 Å,1.39
4,C1-C2-C3-C4 151°; C2-C3-C4-C5 66°; C2-C3-C10-O11 54°; C3-C10-O11-H36 -180°; C3-C10-C12-C13 173°; C16 on C17 equatorial; C23 on C22 equatorial; hydrogen bond O11-H···O14 2.01 Å,2.45
5,C1-C2-C3-C4 146°; C2-C3-C4-C5 -118°; C2-C3-C10-O11 54°; C3-C10-O11-H36 -178°; C3-C10-C12-C13 175°; C16 on C17 equatorial; C23 on C22 equatorial; hydrogen bond O11-H···O14 2.02 Å,2.61